**Computed bonds broken and formed (isolated molecules, 298.15 K, bond dissociation enthalpies in kJ/mol, ±2 kJ/mol)**

Nc1nnc(N)o1 + CCl (chloromethane) -> CN (methylamine) + Nc1nnc(Cl)o1
Broken: N-C in Nc1nnc(N)o1 483.0, C-Cl in CCl (chloromethane) 349.7
Formed: N-C in CN (methylamine) 352.4, C-Cl in Nc1nnc(Cl)o1 418.6
ΔH = 832.7 - 771.0 = 61.7 kJ/mol

CS(=O)(=O)C=C=Cc1ccc(Cl)cc1 + C (methane) -> CS(C)(=O)=O (dimethyl sulfone) + C=C=Cc1ccc(Cl)cc1
Broken: S-C in CS(=O)(=O)C=C=Cc1ccc(Cl)cc1 218.1, C-H in C (methane) 438.0
Formed: S-C in CS(C)(=O)=O (dimethyl sulfone) 302.3, C-H in C=C=Cc1ccc(Cl)cc1 351.4
ΔH = 656.1 - 653.7 = 2.4 kJ/mol